Proton affinities of COc1ccncc1OC (calculated, gas phase, 298.15 K, ±2 kJ/mol)

ion formed,atom,proton affinity (kJ/mol)
COc1cc[nH+]cc1OC,N,974
COc1ccncc1[OH+]C,O,797
COc1cnccc1[OH+]C,O,788